Calculated positions (Å) and forces (eV/Å, ±0.009), distorted molecules. Atoms in the order of the SMILES, hydrogens last

# CC(=O)NCN(C=O)Cc1ccc([N+](=O)[O-])cc1

Energy above the relaxed shape: 0.271 eV

atom x y z Fx Fy Fz
C1 4.111 0.709 1.791 2.432 -0.282 -3.832
C2 2.736 0.566 1.278 -0.909 0.049 0.517
O3 2.263 1.248 0.381 0.195 -0.067 -0.015
N4 1.992 -0.340 1.964 -0.330 -0.153 -0.124
C5 0.612 -0.587 1.621 0.054 -0.025 -0.051
N6 0.447 -1.564 0.562 -0.005 -0.042 0.018
C7 0.694 -2.859 0.880 -0.003 0.019 0.026
O8 0.984 -3.239 1.999 -0.008 0.005 -0.032
C9 0.388 -1.119 -0.823 0.005 0.016 -0.034
C10 -0.817 -0.253 -1.090 0.032 -0.018 0.008
C11 -2.092 -0.819 -1.134 -0.031 -0.003 -0.005
C12 -3.207 -0.031 -1.371 -0.004 -0.014 -0.005
C13 -3.022 1.332 -1.558 0.006 0.030 0.000
N14 -4.197 2.176 -1.811 -0.020 -0.072 0.009
O15 -5.288 1.626 -1.854 0.009 0.016 -0.001
O16 -4.013 3.373 -1.964 0.004 0.046 -0.007
C17 -1.772 1.925 -1.511 0.009 -0.012 0.004
C18 -0.664 1.119 -1.274 0.009 0.024 -0.004
H19 4.808 0.577 0.828 -1.377 0.261 1.921
H20 4.463 -0.025 2.464 -0.006 -0.625 0.979
H21 4.327 1.702 2.089 -0.035 0.861 0.571
H22 2.438 -0.989 2.587 -0.008 0.017 0.015
H23 0.104 -0.958 2.504 -0.005 -0.011 0.015
H24 0.169 0.349 1.294 0.008 -0.008 0.008
H25 0.596 -3.543 0.025 0.000 -0.006 0.000
H26 0.349 -2.013 -1.447 -0.003 0.004 0.009
H27 1.293 -0.565 -1.073 -0.010 -0.004 0.002
H28 -2.212 -1.884 -0.984 -0.001 -0.002 0.004
H29 -4.201 -0.445 -1.419 0.002 -0.005 0.004
H30 -1.678 2.990 -1.654 -0.004 0.006 -0.003
H31 0.324 1.555 -1.210 -0.007 -0.004 -0.003

# COCC[C@@](N)(O)C=O

Energy above the relaxed shape: 7.781 eV

atom x y z Fx Fy Fz
C1 -1.283 -1.040 -2.199 -4.091 -1.566 6.140
O2 -0.238 -0.731 -1.289 -2.694 -8.487 0.405
C3 0.073 0.485 -1.223 8.150 3.083 -4.026
C4 1.065 0.854 -0.146 2.181 -6.104 0.275
C5 0.319 0.382 1.207 5.224 8.294 -0.989
N6 1.305 0.729 2.355 8.519 -0.736 -27.095
O7 -0.700 1.409 1.152 -0.046 -2.176 0.815
C8 -0.089 -0.966 1.287 1.236 -6.512 2.011
O9 -1.063 -1.361 1.885 -1.683 1.241 -0.134
H10 -1.451 -2.202 -2.179 -0.175 2.001 1.223
H11 -1.105 -1.073 -3.170 1.466 1.853 -4.630
H12 -2.373 -0.379 -1.823 3.278 -2.108 -1.504
H13 -0.640 1.083 -1.117 -6.575 4.973 0.809
H14 0.465 0.637 -2.286 0.438 1.443 0.996
H15 1.401 1.895 -0.201 -0.163 -0.491 0.458
H16 1.988 -0.044 -0.285 -2.018 3.041 0.363
H17 1.101 0.793 3.092 -7.520 1.890 23.712
H18 1.981 1.568 2.022 -2.485 -2.887 1.172
H19 -1.264 0.844 1.654 -2.608 0.537 0.977
H20 0.648 -1.914 1.206 -0.433 2.711 -0.978

# CN(C)[C@@](O)(C#N)Cc1ccccc1

Energy above the relaxed shape: 0.151 eV

atom x y z Fx Fy Fz
C1 0.491 -0.353 -3.094 3.045 1.779 -0.374
N2 1.343 -0.567 -1.932 0.119 0.043 0.013
C3 2.685 -0.051 -2.196 -0.012 -0.018 0.030
C4 0.789 -0.038 -0.708 0.015 -0.034 0.004
O5 1.697 -0.371 0.310 0.000 0.001 -0.035
C6 0.668 1.463 -0.787 0.009 -0.003 0.009
N7 0.558 2.607 -0.920 -0.006 0.012 -0.005
C8 -0.605 -0.627 -0.420 0.005 0.010 -0.011
C9 -1.078 -0.301 0.970 -0.001 -0.034 0.015
C10 -1.755 0.891 1.233 -0.007 0.019 0.005
C11 -2.152 1.207 2.527 -0.006 0.003 0.009
C12 -1.881 0.334 3.576 -0.012 0.030 -0.003
C13 -1.211 -0.857 3.325 0.005 0.002 -0.047
C14 -0.813 -1.172 2.030 0.011 -0.013 -0.011
H15 1.006 -0.752 -3.963 0.059 0.034 -0.015
H16 0.283 0.710 -3.278 0.067 0.031 -0.019
H17 -0.374 -0.844 -3.000 -3.276 -1.857 0.401
H18 2.678 1.025 -2.417 0.002 0.003 -0.003
H19 3.086 -0.579 -3.058 -0.005 -0.002 0.007
H20 3.326 -0.235 -1.341 0.000 0.003 -0.008
H21 1.292 -0.142 1.153 -0.014 0.007 0.021
H22 -0.505 -1.704 -0.555 0.000 0.004 0.003
H23 -1.318 -0.245 -1.148 0.002 -0.005 -0.011
H24 -1.964 1.576 0.423 0.000 0.002 0.003
H25 -2.674 2.135 2.715 0.008 -0.015 -0.002
H26 -2.192 0.581 4.581 -0.001 -0.001 0.000
H27 -1.002 -1.543 4.133 0.005 -0.019 0.022
H28 -0.297 -2.104 1.833 -0.010 0.018 0.005